## Computed effects of one substituent (isolated molecules, 298.15 K, ±0.5 kcal/mol)

### Bond dissociation enthalpy

substituent: molecule | product | bond dissociation enthalpy (kcal/mol)
propynyl: CC#CCOC(=O)OCCC | CC#C[CH]OC(=O)OCCC + [H] | 87.4
acetyl: CCCOC(=O)OCC(C)=O | CCCOC(=O)O[CH]C(C)=O + [H] | 89.8
ethyl: CCCOC(=O)OCCC | CC[CH]OC(=O)OCCC + [H] | 98.5
hydroxy: CCCOC(=O)OCO | CCCOC(=O)O[CH]O + [H] | 98.5
phenoxy: CCCOC(=O)OCOc1ccccc1 | CCCOC(=O)O[CH]Oc1ccccc1 + [H] | 99.3
H: CCCOC(=O)OC | [CH2]OC(=O)OCCC + [H] | 99.7
bromo: CCCOC(=O)OCBr | CCCOC(=O)O[CH]Br + [H] | 100.1

2-furyl: N#CCOCc1ccco1 | N#CC[O] + [CH2]c1ccco1 | 72.5
vinyl: C=CCOCC#N | [CH2]C=C + N#CC[O] | 73.7
ethynyl: C#CCOCC#N | C#C[CH2] + N#CC[O] | 74.8
cyano: N#CCOCC#N | [CH2]C#N + N#CC[O] | 76.4
phenyl: N#CCOCc1ccccc1 | N#CC[O] + [CH2]c1ccccc1 | 76.5
formyl: N#CCOCC=O | N#CC[O] + [CH2]C=O | 78.9
acetyl: CC(=O)COCC#N | [CH2]C(C)=O + N#CC[O] | 80.9
carboxy: N#CCOCC(=O)O | N#CC[O] + [CH2]C(=O)O | 81.9
methylthio: CSCOCC#N | [CH2]SC + N#CC[O] | 82.1
methoxycarbonyl: COC(=O)COCC#N | [CH2]C(=O)OC + N#CC[O] | 82.3
mercapto: N#CCOCS | N#CC[O] + [CH2]S | 82.9
carbamoyl: N#CCOCC(N)=O | N#CC[O] + [CH2]C(N)=O | 84.2
dimethylamino: CN(C)COCC#N | [CH2]N(C)C + N#CC[O] | 84.8
oxiranyl: N#CCOCC1CO1 | N#CC[O] + [CH2]C1CO1 | 85.8
cyclopropyl: N#CCOCC1CC1 | N#CC[O] + [CH2]C1CC1 | 86.4
H: COCC#N | [CH3] + N#CC[O] | 86.4
trifluoromethyl: N#CCOCC(F)(F)F | N#CC[O] + [CH2]C(F)(F)F | 86.5
amino: N#CCOCN | N#CC[O] + [CH2]N | 86.6
acetamido: CC(=O)NCOCC#N | [CH2]NC(C)=O + N#CC[O] | 86.9
nitro: N#CCOC[N+](=O)[O-] | N#CC[O] + [CH2][N+](=O)[O-] | 87.3
chloro: N#CCOCCl | N#CC[O] + [CH2]Cl | 87.8
methylsulfonyl: CS(=O)(=O)COCC#N | [CH2]S(C)(=O)=O + N#CC[O] | 88.3
bromo: N#CCOCBr | N#CC[O] + [CH2]Br | 88.4
methyl: CCOCC#N | [CH2]C + N#CC[O] | 88.7
ethyl: CCCOCC#N | [CH2]CC + N#CC[O] | 89.0
isopropyl: CC(C)COCC#N | [CH2]C(C)C + N#CC[O] | 89.3
benzyl: N#CCOCCc1ccccc1 | N#CC[O] + [CH2]Cc1ccccc1 | 89.3
hydroxymethyl: N#CCOCCO | N#CC[O] + [CH2]CO | 89.7
aminomethyl: N#CCOCCN | N#CC[O] + [CH2]CN | 89.9
tert-butyl: CC(C)(C)COCC#N | [CH2]C(C)(C)C + N#CC[O] | 89.9
methoxy: COCOCC#N | [CH2]OC + N#CC[O] | 91.3
acetoxy: CC(=O)OCOCC#N | [CH2]OC(C)=O + N#CC[O] | 91.7
hydroxy: N#CCOCO | N#CC[O] + [CH2]O | 91.9
fluoro: N#CCOCF | N#CC[O] + [CH2]F | 95.5

### Deprotonation enthalpy

substituent: molecule | product | deprotonation enthalpy (kcal/mol)
nitro: O=[N+]([O-])CSCCl | O=[N+]([O-])[CH-]SCCl | 339.9
formyl: O=CCSCCl | O=C[CH-]SCCl | 345.8
methylsulfonyl: CS(=O)(=O)CSCCl | CS(=O)(=O)[CH-]SCCl | 348.1
acetyl: CC(=O)CSCCl | CC(=O)[CH-]SCCl | 348.7
carboxy: O=C(O)CSCCl | O=C(O)[CH-]SCCl | 349.1
cyano: N#CCSCCl | N#C[CH-]SCCl | 349.8
methoxycarbonyl: COC(=O)CSCCl | COC(=O)[CH-]SCCl | 352.0
carbamoyl: NC(=O)CSCCl | NC(=O)[CH-]SCCl | 354.1